Vibrations (calculated, gas phase, harmonic)

CP(C)[C@H](O)C(=O)Cc1ccco1, C9H13O3P

Vibrational wavenumbers, cm⁻¹: 31, 47, 52, 76, 89, 133, 179, 202, 213, 217, 266, 275, 320, 346, 405, 432, 469, 526, 609, 610, 677, 691, 706, 734, 751, 780, 827, 830, 855, 881, 894, 901, 915, 924, 962, 974, 1030, 1083, 1108, 1147, 1170, 1184, 1240, 1242, 1285, 1309, 1313, 1326, 1330, 1422, 1427, 1445, 1462, 1473, 1475, 1486, 1549, 1647, 1752, 3034, 3035, 3038, 3058, 3117, 3125, 3128, 3130, 3136, 3260, 3271, 3294, 3690
Zero-point energy: 544 kJ/mol
Entropy at 298.15 K (vibrations below 60 cm^-1 counted as 60): 499.4 J/(mol K)
Rotational constants (GHz): 1.117, 0.478, 0.412

N[C@H]1OC[C@H](Sc2cnncn2)C[C@@H]1B(O)O, C8H13BN4O3S

Vibrational wavenumbers, cm⁻¹: 30, 46, 46, 70, 111, 130, 140, 168, 233, 254, 270, 289, 317, 355, 366, 380, 400, 426, 438, 477, 494, 515, 527, 540, 586, 628, 666, 787, 789, 795, 848, 866, 883, 915, 921, 933, 965, 973, 986, 1018, 1030, 1057, 1070, 1086, 1116, 1123, 1146, 1166, 1178, 1197, 1199, 1212, 1255, 1272, 1273, 1325, 1329, 1335, 1340, 1372, 1380, 1393, 1409, 1431, 1457, 1468, 1492, 1503, 1539, 1577, 1668, 2977, 2988, 2993, 3010, 3062, 3092, 3134, 3190, 3206, 3496, 3582, 3596, 3907
Zero-point energy: 617 kJ/mol
Entropy at 298.15 K (vibrations below 60 cm^-1 counted as 60): 528.4 J/(mol K)
Rotational constants (GHz): 1.093, 0.186, 0.167

N[C@H]1OC[C@@H](Sc2cnncn2)C[C@H]1B(O)O, C8H13BN4O3S

Vibrational wavenumbers, cm⁻¹: 34, 41, 64, 83, 103, 146, 160, 186, 242, 251, 275, 279, 314, 337, 369, 404, 408, 447, 478, 491, 499, 505, 562, 581, 664, 668, 701, 762, 786, 788, 852, 876, 885, 909, 917, 926, 945, 969, 977, 982, 1029, 1037, 1058, 1075, 1105, 1139, 1156, 1167, 1172, 1192, 1205, 1217, 1251, 1266, 1278, 1323, 1325, 1339, 1353, 1381, 1391, 1407, 1417, 1430, 1456, 1457, 1506, 1520, 1536, 1579, 1675, 3044, 3046, 3064, 3067, 3096, 3114, 3122, 3190, 3198, 3476, 3562, 3576, 3848
Zero-point energy: 620 kJ/mol
Entropy at 298.15 K (vibrations below 60 cm^-1 counted as 60): 520.8 J/(mol K)
Rotational constants (GHz): 0.685, 0.264, 0.243

N#CCCOCO, C4H7NO2

Vibrational wavenumbers, cm⁻¹: 15, 89, 168, 219, 276, 365, 377, 397, 555, 636, 843, 849, 1024, 1039, 1056, 1085, 1125, 1166, 1249, 1275, 1311, 1370, 1399, 1423, 1453, 1470, 1529, 1532, 2302, 3022, 3046, 3074, 3091, 3112, 3127, 3824
Zero-point energy: 298 kJ/mol
Entropy at 298.15 K (vibrations below 60 cm^-1 counted as 60): 363.1 J/(mol K)
Rotational constants (GHz): 4.657, 1.583, 1.311

C=C[C@H](C)S/C=C/C(=O)OC, C8H12O2S

Vibrational wavenumbers, cm⁻¹: 27, 46, 57, 89, 110, 153, 187, 200, 230, 235, 249, 293, 308, 331, 349, 466, 479, 651, 712, 719, 739, 852, 857, 882, 944, 955, 979, 984, 1015, 1057, 1057, 1110, 1186, 1193, 1197, 1224, 1254, 1277, 1315, 1328, 1341, 1413, 1462, 1477, 1496, 1501, 1504, 1509, 1642, 1686, 1769, 3041, 3064, 3069, 3122, 3129, 3144, 3145, 3156, 3166, 3177, 3207, 3240
Zero-point energy: 489 kJ/mol
Entropy at 298.15 K (vibrations below 60 cm^-1 counted as 60): 481.7 J/(mol K)
Rotational constants (GHz): 2.208, 0.381, 0.333